**Conformers, calculated (gas phase, atoms numbered as in the SMILES, hydrogens last, from a machine-learned potential, ±0.4 kJ/mol)**

**CN(/C(=N/[C@@H]1CCCOC1)c1ccnc(S)c1B(O)O)C(C)(C)C**

| conformer | shape | relative energy (kJ/mol) |
| --- | --- | --- |
| 1 | C1-N2-C3-N4 141°; C3-N4-C5-C6 -127°; N2-C3-C11-C12 126°; N14-C15-S16-H39 -165°; C15-C17-B18-O19 -63°; N4 on C5 axial | 0.0 |
| 2 | C1-N2-C3-N4 140°; C3-N4-C5-C6 -124°; N2-C3-C11-C12 121°; N14-C15-S16-H39 9°; C15-C17-B18-O19 115°; N4 on C5 axial | 11.9 |

**CN(/C(=N\O)c1cncc(Nc2nsnc2F)c1)C1CCCC1**

| conformer | shape | relative energy (kJ/mol) |
| --- | --- | --- |
| 1 | C1-N2-C3-N4 -29°; C3-N4-O5-H27 180°; N2-C3-C6-C7 148°; C9-C10-N11-C12 -169°; C10-N11-C12-N13 -5° | 0.0 |
| 2 | C1-N2-C3-N4 28°; C3-N4-O5-H27 180°; N2-C3-C6-C7 -151°; C9-C10-N11-C12 170°; C10-N11-C12-N13 3° | 0.6 |
| 3 | C1-N2-C3-N4 -108°; C3-N4-O5-H27 180°; N2-C3-C6-C7 22°; C9-C10-N11-C12 178°; C10-N11-C12-N13 2° | 5.2 |
| 4 | C1-N2-C3-N4 113°; C3-N4-O5-H27 180°; N2-C3-C6-C7 -25°; C9-C10-N11-C12 -3°; C10-N11-C12-N13 2° | 7.3 |

**CN(/C(=N/O)n1ccnn1)[C@@]12CNCC[C@H]1CCCS2**

| conformer | shape | relative energy (kJ/mol) |
| --- | --- | --- |
| 1 | C1-N2-C3-N4 -124°; C3-N4-O5-H24 175°; N2-C3-N6-C7 -142°; C1-N2-C11-C12 74°; N2 on C11 axial; S20 on C11 equatorial; C17 on C16 equatorial; N2 on C11 axial; C12 on C11 equatorial; C15 on C16 equatorial | 0.0 |
| 2 | C1-N2-C3-N4 77°; C3-N4-O5-H24 1°; N2-C3-N6-C7 8°; C1-N2-C11-C12 60°; N2 on C11 axial; S20 on C11 equatorial; C17 on C16 equatorial; N2 on C11 axial; C12 on C11 equatorial; C15 on C16 equatorial; hydrogen bond O5-H···N10 1.74 Å | 4.0 |
| 3 | C1-N2-C3-N4 -82°; C3-N4-O5-H24 -176°; N2-C3-N6-C7 135°; C1-N2-C11-C12 -80°; N2 on C11 axial; S20 on C11 equatorial; C17 on C16 equatorial; N2 on C11 axial; C12 on C11 equatorial; C15 on C16 equatorial | 6.5 |
| 4 | C1-N2-C3-N4 58°; C3-N4-O5-H24 -9°; N2-C3-N6-C7 22°; C1-N2-C11-C12 64°; hydrogen bond O5-H···N10 1.78 Å | 16.8 |

**CN(/C(=N\O)n1ccnn1)[C@@]12CNCC[C@@H]1CCCS2**

| conformer | shape | relative energy (kJ/mol) |
| --- | --- | --- |
| 1 | C1-N2-C3-N4 59°; C3-N4-O5-H24 -179°; N2-C3-N6-C7 -146°; C1-N2-C11-C12 55°; N2 on C11 equatorial; S20 on C11 axial; C17 on C16 equatorial; N2 on C11 axial; C12 on C11 equatorial; C15 on C16 axial | 0.0 |
| 2 | C1-N2-C3-N4 42°; C3-N4-O5-H24 -179°; N2-C3-N6-C7 -145°; C1-N2-C11-C12 73°; N2 on C11 equatorial; S20 on C11 axial; C17 on C16 equatorial; N2 on C11 axial; C12 on C11 equatorial; C15 on C16 axial | 1.7 |
| 3 | C1-N2-C3-N4 -132°; C3-N4-O5-H24 178°; N2-C3-N6-C7 -145°; C1-N2-C11-C12 78°; N2 on C11 equatorial; S20 on C11 axial; C17 on C16 equatorial; N2 on C11 axial; C12 on C11 equatorial; C15 on C16 axial | 4.6 |
| 4 | C1-N2-C3-N4 58°; C3-N4-O5-H24 -180°; N2-C3-N6-C7 -144°; C1-N2-C11-C12 57°; N2 on C11 equatorial; S20 on C11 axial; C17 on C16 equatorial; N2 on C11 axial; C12 on C11 equatorial; C15 on C16 axial | 5.1 |
| 5 | C1-N2-C3-N4 119°; C3-N4-O5-H24 -9°; N2-C3-N6-C7 160°; C1-N2-C11-C12 44° | 13.6 |